# Reaction enthalpies from bond strengths (calculated, isolated molecules, 298.15 K, bond dissociation enthalpies in kJ/mol, ±1.9 kJ/mol)

COC(C)C(=O)O + Br (hydrogen bromide) → CBr (bromomethane) + COCC(=O)O; broken C-C in COC(C)C(=O)O 330.6, Br-H in Br (hydrogen bromide) 364.7; formed C-Br in CBr (bromomethane) 293.5, C-H in COCC(=O)O 365.5; ΔH 695.3 - 659.0 = 36.3 kJ/mol